Relaxed molecules, computed positions (Å). Atoms in the order of the SMILES, hydrogens last

**C/C=C\C=C/c1ccc(Cl)cc1**

atom x y z
C1 -4.15 -0.24 -0.29
C2 -2.86 -0.57 -0.97
C3 -1.62 -0.48 -0.44
C4 -1.31 -0.10 0.92
C5 -0.09 0.15 1.42
C6 1.18 0.21 0.68
C7 2.35 -0.27 1.29
C8 3.57 -0.23 0.63
C9 3.63 0.31 -0.65
Cl10 5.15 0.36 -1.47
C11 2.50 0.81 -1.27
C12 1.28 0.76 -0.60
H13 -4.69 0.52 -0.86
H14 -4.80 -1.11 -0.24
H15 -4.01 0.14 0.72
H16 -2.94 -0.92 -1.99
H17 -0.79 -0.75 -1.08
H18 -2.14 -0.07 1.62
H19 -0.01 0.32 2.49
H20 2.29 -0.68 2.29
H21 4.46 -0.61 1.10
H22 2.57 1.25 -2.25
H23 0.41 1.19 -1.07

**C/N=C(/CCN)c1ccc([N+](=O)[O-])cc1**

atom x y z
C1 2.08 1.31 1.03
N2 1.13 0.43 1.69
C3 0.22 -0.16 1.02
C4 -0.77 -1.05 1.73
C5 -0.65 -1.05 3.24
N6 -1.01 0.26 3.77
C7 0.04 -0.07 -0.46
C8 -1.09 0.57 -0.98
C9 -1.28 0.65 -2.35
C10 -0.33 0.07 -3.19
N11 -0.53 0.14 -4.64
O12 -1.54 0.71 -5.05
O13 0.32 -0.36 -5.35
C14 0.79 -0.58 -2.70
C15 0.97 -0.64 -1.32
H16 2.14 2.23 1.60
H17 1.84 1.54 -0.01
H18 3.07 0.84 1.07
H19 -1.78 -0.74 1.44
H20 -0.64 -2.07 1.34
H21 -1.36 -1.78 3.64
H22 0.35 -1.37 3.52
H23 -1.12 0.21 4.78
H24 -0.25 0.90 3.59
H25 -1.81 1.01 -0.31
H26 -2.14 1.14 -2.78
H27 1.50 -1.02 -3.39
H28 1.84 -1.14 -0.92

**OB(O)c1cccnc1S**

atom x y z
O1 2.51 -0.61 0.06
B2 1.38 -0.51 0.82
O3 1.37 -0.81 2.15
C4 0.09 -0.03 0.07
C5 0.23 0.23 -1.30
C6 -0.84 0.66 -2.06
C7 -2.07 0.81 -1.42
N8 -2.25 0.57 -0.13
C9 -1.21 0.16 0.60
S10 -1.71 -0.09 2.27
H11 3.29 -0.90 0.52
H12 2.21 -1.09 2.52
H13 1.20 0.10 -1.75
H14 -0.74 0.86 -3.12
H15 -2.94 1.14 -1.97
H16 -0.52 -0.49 2.75